Calculated positions (Å), a relaxed molecule. Atoms in the order of the SMILES, hydrogens last

# C[S@@](=O)[C@@H]1C(=O)N[C@@H]1CCO

| atom | x (Å) | y (Å) | z (Å) |
| --- | --- | --- | --- |
| C1 | 0.929 | -3.276 | -0.357 |
| S2 | 0.180 | -1.984 | 0.641 |
| O3 | 1.279 | -1.319 | 1.377 |
| C4 | -0.249 | -0.932 | -0.764 |
| C5 | 0.959 | -0.269 | -1.467 |
| O6 | 1.916 | -0.673 | -2.073 |
| N7 | 0.501 | 0.966 | -1.134 |
| C8 | -0.709 | 0.519 | -0.437 |
| C9 | -0.839 | 0.962 | 1.007 |
| C10 | -1.140 | 2.447 | 1.109 |
| O11 | -0.104 | 3.249 | 0.550 |
| H12 | 1.715 | -2.835 | -0.966 |
| H13 | 0.165 | -3.745 | -0.976 |
| H14 | 1.335 | -3.999 | 0.346 |
| H15 | -0.912 | -1.495 | -1.418 |
| H16 | 0.865 | 1.893 | -1.279 |
| H17 | -1.615 | 0.784 | -0.986 |
| H18 | -1.658 | 0.406 | 1.474 |
| H19 | 0.073 | 0.719 | 1.553 |
| H20 | -2.036 | 2.695 | 0.538 |
| H21 | -1.320 | 2.724 | 2.149 |
| H22 | 0.668 | 3.164 | 1.114 |

Bonds of each atom but hydrogen, with their lengths:
C1: S2 1.796, H12 1.088, H13 1.089, H14 1.087
S2: C1 1.796, O3 1.480, C4 1.807
O3: S2 1.480
C4: S2 1.807, C5 1.547, C8 1.557, H15 1.088
C5: C4 1.547, O6 1.203, N7 1.359
O6: C5 1.203
N7: C5 1.359, C8 1.466, H16 1.006
C8: C4 1.557, N7 1.466, C9 1.516, H17 1.092
C9: C8 1.516, C10 1.519, H18 1.095, H19 1.090
C10: C9 1.519, O11 1.424, H20 1.091, H21 1.091
O11: C10 1.424, H22 0.960

Double bonds: S2=O3, C5=O6

Angles: C1–S2–O3 107°, C1–S2–C4 95°, O3–S2–C4 108°, S2–C4–C5 115°, S2–C4–C8 117°, C5–C4–C8 86°, C4–C5–O6 135°, C4–C5–N7 91°, O6–C5–N7 134°, C5–N7–C8 97°, C4–C8–N7 87°, C4–C8–C9 120°, N7–C8–C9 116°, C8–C9–C10 112°, C9–C10–O11 112°